Calculated electron affinities of radicals (gas phase, 298.15 K, ±1.8 kJ/mol)

radical: anion, electron affinity (kJ/mol)
CN(C)C(O)[S]: CN(C)C(O)[S-], 250.0